Geometry (computed, gas phase, Å, at the energy minimum)

25
C10H12O3
C 1.480 -0.074 1.879
C 2.411 0.873 2.298
C 2.488 2.103 1.658
C -0.034 -1.412 -1.047
H -1.988 0.595 0.740
H -0.384 -1.657 1.091
C 0.703 1.433 0.180
H 1.682 3.337 0.096
H 3.210 2.840 1.980
H 1.423 -1.030 2.383
C -1.785 -0.300 0.160
C 1.629 2.381 0.598
H 0.019 -2.498 -1.056
C -1.182 -0.944 -1.934
C -0.368 -0.851 0.358
O -3.085 -1.650 -2.991
H 0.911 -1.017 -1.411
O -1.866 0.056 -1.224
H 0.037 1.657 -0.644
H -2.531 -1.064 0.389
O -2.007 -2.071 -2.125
H -3.542 -1.019 -2.417
H 3.072 0.648 3.123
H -0.912 -0.528 -2.901
C 0.619 0.192 0.817
SMILES: OO[C@@H]1C[C@@H](c2ccccc2)CO1

25
C10H12O3
H 1.078 -0.031 -2.385
H -2.295 -2.083 -2.068
H 2.607 -1.134 0.917
O -0.795 -0.824 -2.553
C 0.162 -0.075 -1.803
H -2.686 0.332 -3.265
C -1.791 -1.218 -1.643
O -2.729 -0.181 -1.453
H 3.471 0.269 2.754
H -1.670 -0.869 0.476
H -0.859 1.362 0.640
C 1.797 1.611 2.730
C 0.304 -0.836 -0.484
O -3.409 -0.004 -2.717
H 0.998 -1.662 -0.644
H -0.203 0.940 -1.626
C 2.525 0.513 2.292
H -1.091 -2.460 -0.010
C 0.093 1.120 1.097
C 0.578 1.913 2.129
H 2.172 2.227 3.535
H 0.005 2.766 2.465
C -1.115 -1.410 -0.288
C 2.036 -0.278 1.256
C 0.817 0.013 0.648
SMILES: OO[C@@H]1C[C@H](c2ccccc2)CO1